**Electron affinities of radicals, calculated (isolated molecules, 298.15 K, from a machine-learned potential, ±0.02 eV)**

| radical | anion | electron affinity (eV) |
| --- | --- | --- |
| [O]N=CC1CCNCN1 | [O-]N=CC1CCNCN1 | 1.814 |
| ON=CC1CC[N]CN1 | ON=CC1CC[N-]CN1 | 1.232 |
| ON=CC1CCNC[N]1 | ON=CC1CCNC[N-]1 | 1.374 |
| [O]N=CC1CCNO1 | [O-]N=CC1CCNO1 | 1.961 |
| ON=CC1CC[N]O1 | ON=CC1CC[N-]O1 | 0.722 |
| [O]N=CC1CCOC1 | [O-]N=CC1CCOC1 | 1.719 |
| [O]N=CC1CNCOC1 | [O-]N=CC1CNCOC1 | 1.741 |
| ON=CC1C[N]COC1 | ON=CC1C[N-]COC1 | 1.562 |
| [O]N=CC1COC1Cl | [O-]N=CC1COC1Cl | 2.116 |
| [O]N=CC1COCS1 | [O-]N=CC1COCS1 | 1.903 |